**Computed geometry (gas phase, Å, at the energy minimum)**

36
C17H14FNO3
C 0.80 2.88 0.77
C -0.10 -1.47 -2.10
H 1.52 0.38 -4.43
C 2.24 -1.48 -1.72
C 0.98 -1.90 -1.32
C -2.24 -0.89 1.09
C -2.59 2.64 1.97
C 0.09 -0.66 -3.21
C 0.00 -0.07 1.31
O -1.22 -3.45 0.92
C -1.95 1.32 1.62
H 3.68 -0.33 1.52
H -2.93 -1.70 0.88
C 2.62 -0.26 1.47
H -4.20 1.66 1.68
C 2.46 -0.67 -2.82
C -0.87 -1.13 1.03
H -0.77 -0.35 -3.79
C 0.80 -2.79 -0.12
C -0.48 -2.53 0.65
H 1.42 2.18 0.22
F 3.31 -1.89 -1.01
O -3.99 2.59 1.87
H -1.10 -1.79 -1.82
C -0.56 1.18 1.59
H 0.02 3.28 0.11
O 0.21 2.26 1.91
H 3.47 -0.38 -3.07
C 1.42 -0.20 1.37
H 1.41 3.69 1.15
H 1.65 -2.66 0.56
H -2.29 2.91 2.99
H 0.77 -3.84 -0.41
N -2.77 0.30 1.38
H -2.20 3.41 1.31
C 1.37 -0.25 -3.57
SMILES: C#Cc1c(C(=O)Cc2ccccc2F)cnc(CO)c1OC